**Proton affinities (calculated, gas phase, 298.15 K, ±0.02 eV)**

N#CCOC(=O)CCN

ion formed: atom | proton affinity (eV)
N#CCOC(=O)CC[NH3+]: N | 9.514
[NH+]#CCOC(=O)CCN: N | 8.007

C#CCNC(=O)NCO

C#CCNC(=[OH+])NCO: O | 9.355

N#Cc1cccc(C(=O)OCC(=O)O)c1

N#Cc1cccc(C(=[OH+])OCC(=O)O)c1: O | 8.560
[NH+]#Cc1cccc(C(=O)OCC(=O)O)c1: N | 8.395
N#Cc1cccc(C(=O)[OH+]CC(=O)O)c1: O | 7.752

C=Cc1cc(CN)c(C(N)=O)o1

C=Cc1cc(C[NH3+])c(C(N)=O)o1: N | 10.231
C=Cc1cc(CN)c(C(N)=[OH+])o1: O | 9.810